## Conformers, calculated (gas phase, atoms numbered as in the SMILES, hydrogens last, from a machine-learned potential, ±0.1 kcal/mol)

### C[S@@](=O)[C@H](Cc1ccccc1)C(=O)O

conformer	shape	energy above the lowest (kcal/mol)
1	C1-S2-C4-C5 83°; S2-C4-C5-C6 -51°; C4-C5-C6-C7 -80°; S2-C4-C12-O13 139°; C4-C12-O14-H26 7°; hydrogen bond O14-H···O3 1.72 Å	0.00
2	C1-S2-C4-C5 71°; S2-C4-C5-C6 147°; C4-C5-C6-C7 91°; S2-C4-C12-O13 132°; C4-C12-O14-H26 14°; hydrogen bond O14-H···O3 1.73 Å	0.44
3	C1-S2-C4-C5 71°; S2-C4-C5-C6 52°; C4-C5-C6-C7 67°; S2-C4-C12-O13 136°; C4-C12-O14-H26 11°; hydrogen bond O14-H···O3 1.69 Å	0.67
4	C1-S2-C4-C5 -178°; S2-C4-C5-C6 173°; C4-C5-C6-C7 95°; S2-C4-C12-O13 69°; C4-C12-O14-H26 -179°	2.66

### COC[C@@H]1C(=O)NC(=O)[C@H]1c1ccc(C)cc1

conformer	shape	energy above the lowest (kcal/mol)
1	C1-O2-C3-C4 -174°; O2-C3-C4-C5 65°; C8-C10-C11-C12 55°	0.00
2	C1-O2-C3-C4 -174°; O2-C3-C4-C5 65°; C8-C10-C11-C12 45°	0.00
3	C1-O2-C3-C4 -174°; O2-C3-C4-C5 65°; C8-C10-C11-C12 57°	0.01
4	C1-O2-C3-C4 -180°; O2-C3-C4-C5 -179°; C8-C10-C11-C12 -173°	1.26
5	C1-O2-C3-C4 72°; O2-C3-C4-C5 173°; C8-C10-C11-C12 42°	1.30